Geometry (computed, isolated molecules, Å, at the energy minimum)

43
C15H26OS
H 0.442 -0.877 -1.189
H -3.405 -2.331 -0.638
C -3.216 -1.386 -1.155
H 2.391 -3.238 2.583
H 1.362 1.227 0.976
H -1.284 2.370 1.001
H 1.031 -1.426 3.399
H -0.221 2.569 -2.635
H -0.331 3.996 -0.637
H -3.843 -0.347 0.596
H 1.957 1.042 -1.145
H 0.642 -1.706 1.011
H -4.102 -1.173 -1.755
C 0.600 0.464 1.145
H -1.243 -2.182 -1.596
H 0.138 0.716 2.104
C 2.611 -1.046 0.513
H -2.313 -2.115 -2.982
C 0.016 0.124 -1.289
H -1.880 0.080 1.632
H -1.370 -1.319 0.728
C -1.699 -0.281 0.616
C 2.846 -2.249 2.492
H -1.842 2.115 -0.643
H 0.937 3.076 0.139
H 1.434 0.722 -2.789
C 1.307 -0.885 1.289
C 0.093 2.994 -0.551
H 3.188 -0.113 0.560
C -0.525 0.576 0.084
C -3.036 -0.266 -0.135
H 2.303 -0.239 3.083
H -3.177 0.690 -0.635
C -0.968 2.047 0.005
O 3.327 -2.095 1.153
H 3.688 -2.190 3.181
C -2.018 -1.584 -2.078
C 0.593 2.514 -1.908
C 1.822 -1.144 2.705
H 2.485 -1.321 -0.533
H 1.391 3.161 -2.273
C 1.095 1.076 -1.815
S -1.228 -0.049 -2.616

Structure: C1CC[C@]2(C[C@@H]3CCOC3)CCCC[C@@H]2SC1

42
C13H23N5S
C 3.266 0.796 1.141
H 0.766 -0.725 3.018
H 3.107 -0.551 2.799
C 0.485 -1.280 -1.555
N -4.732 1.831 0.697
H 2.848 2.128 -0.344
H 0.445 0.705 2.079
C -0.724 -2.175 -1.325
N -5.163 0.926 -0.091
H -1.208 -1.422 1.363
H 2.518 1.060 3.142
C 0.697 -0.263 -0.428
C -3.142 2.004 -0.826
N 1.899 0.486 -0.825
H -1.449 -3.555 0.176
C -0.872 1.354 -1.672
H -1.636 -1.572 -1.287
H 2.635 -0.191 -1.026
C -0.457 0.743 -0.340
N 2.367 1.399 0.161
C -0.307 -2.003 1.147
C 0.871 -1.051 0.902
H -1.309 0.597 -2.329
S -4.151 0.771 -1.428
H -0.839 -2.864 -2.163
C -0.566 -2.945 -0.021
H 1.379 -1.912 -1.610
H 1.763 -1.679 0.761
H -0.139 1.553 0.317
H 0.280 -3.633 -0.119
H 0.007 1.750 -2.179
H 3.833 -0.020 0.672
C 1.092 -0.169 2.135
N -3.591 2.461 0.317
H -1.475 3.264 -0.839
C 2.533 0.279 2.381
H 0.419 -0.754 -2.507
H -1.322 0.275 0.133
H -0.098 -2.582 2.050
H 3.994 1.551 1.440
C -1.887 2.483 -1.478
H -2.137 2.932 -2.440

Structure: C1CC[C@]2(CCCc3nnns3)NNCCC[C@H]2C1

32
C10H17N5
H -1.297 -1.827 0.931
C -0.104 -0.131 1.528
H -0.959 3.014 -1.638
C 1.304 1.491 0.054
H -0.544 1.489 -2.415
H -1.661 -1.237 2.531
H -3.103 1.186 -0.708
N 2.910 -2.964 0.204
C -2.286 0.527 -0.409
H 3.252 -3.785 0.674
H -3.483 -0.724 0.898
H 0.704 -0.770 1.889
N 0.981 2.297 -1.141
C -0.988 1.301 -0.297
H -2.211 -0.247 -1.177
H -0.375 -1.353 -0.968
C 0.480 -0.689 -0.879
C 0.201 0.434 0.146
H 2.308 1.078 -0.029
H -0.186 0.708 2.226
H 0.658 -0.249 -1.860
H 1.269 2.121 0.946
N 1.631 -2.625 0.187
C 1.669 -1.513 -0.540
H -2.822 0.711 1.657
N 3.709 -2.152 -0.454
C -2.592 -0.098 0.957
C -0.438 2.068 -1.492
H 1.585 2.037 -1.905
N 2.933 -1.216 -0.938
C -1.423 -0.914 1.517
H -1.121 2.032 0.510

Structure: C1CC[C@]2(Cc3nn[nH]n3)CNC[C@H]2C1

32
C10H17N5
N -2.178 1.073 0.974
C 0.595 0.470 -2.016
H 0.606 1.427 1.741
C 0.602 -2.398 0.614
C -1.186 2.149 0.815
C 1.182 2.107 -0.207
H 0.312 0.361 -3.063
C -1.463 -0.189 1.186
H -2.825 1.263 1.723
H -1.436 0.379 -1.324
N 1.033 -3.140 -0.400
H -2.062 -1.033 0.844
H 2.167 1.659 -0.044
H -1.203 2.861 1.643
H -1.199 -0.369 2.236
C 0.178 1.448 0.734
C -0.184 -0.005 0.369
H 1.140 -0.799 1.865
N -0.278 -4.315 0.962
N 0.457 -4.301 -0.130
N -0.199 -3.105 1.453
H 0.577 -5.118 -0.704
H 1.847 -0.749 0.252
C -0.490 -0.132 -1.129
H -0.107 2.493 -1.897
C 0.810 1.940 -1.677
H 1.280 3.165 0.047
H -1.395 2.710 -0.099
H 1.592 2.369 -2.304
C 0.933 -0.962 0.806
H 1.534 -0.076 -1.890
H -0.643 -1.185 -1.378

Structure: C1CC[C@]2(Cc3nn[nH]n3)CNC[C@@H]2C1